Enthalpies of isomers, calculated (gas phase, 298.15 K)

**C15H25ClN2S (±0.3 kcal/mol)**

| isomer | relative enthalpy (kcal/mol) |
| --- | --- |
| Cl[C@@]12CCC[C@@H]1C[C@@H](/N=C/C1CCSCC1)CNC2 | 0.0 |
| Cl[C@@]12CCC[C@@H]1C[C@H](/N=C/C1CCSCC1)CNC2 | 1.8 |
| Cl[C@@]12CCC[C@H]1C[C@@H](/N=C/C1CCSCC1)CNC2 | 3.0 |
| Cl[C@@]12CCC[C@@H]1C[C@H](/N=C\C1CCSCC1)CNC2 | 6.3 |

**C2H3NO5 (±0.4 kcal/mol)**

| isomer | relative enthalpy (kcal/mol) |
| --- | --- |
| O=C(C[N+](=O)[O-])OO | 0.0 |
| CC(=O)OO[N+](=O)[O-] | 18.1 |

**C9H8N2O5 (±0.3 kcal/mol)**

| isomer | relative enthalpy (kcal/mol) |
| --- | --- |
| O=C(COc1ccccc1)O/N=C/[N+](=O)[O-] | 0.0 |
| O=C(COc1ccccc1)O/N=C\[N+](=O)[O-] | 1.1 |

**C12H18F3N3O (±0.3 kcal/mol)**

| isomer | relative enthalpy (kcal/mol) |
| --- | --- |
| C[C@@H]1CCC[C@@H](C(F)(F)F)C[C@H]1N(C)c1ncno1 | 0.0 |
| C[C@@H]1CCC[C@H](C(F)(F)F)C[C@H]1N(C)c1ncno1 | 0.5 |
| C[C@@H]1CCC[C@H](C(F)(F)F)C[C@@H]1N(C)c1ncno1 | 1.6 |
| C[C@@H]1CCC[C@@H](C(F)(F)F)C[C@@H]1N(C)c1ncno1 | 4.8 |

**C7H12BrF (±0.4 kcal/mol)**

| isomer | relative enthalpy (kcal/mol) |
| --- | --- |
| C=C(C)[C@@H](Br)CCCF | 0.0 |
| CC[C@@]1(Br)CC[C@@H]1CF | 3.6 |
| F[C@@H](Br)CCC1CCC1 | 7.8 |

**C17H22O (±0.8 kcal/mol)**

| isomer | relative enthalpy (kcal/mol) |
| --- | --- |
| Cc1c(CCO)ccc2cc(C(C)(C)C)ccc12 | 0.0 |
| CCc1cccc(C#C[C@@H]2CCCC[C@H]2OC)c1 | 49.2 |
| C=C[C@@H](Cc1ccccc1)OC/C=C/C1CCC1 | 66.4 |
| C=C[C@@H](OC/C=C/Cc1ccccc1)C1CCC1 | 66.9 |

**C11H11NO2 (±0.6 kcal/mol)**

| isomer | relative enthalpy (kcal/mol) |
| --- | --- |
| N#CCC(=O)OCCc1ccccc1 | 0.0 |
| O=C(C[C@@H]1CO1)/N=C/c1ccccc1 | 34.1 |
| C#C[C@@H](Cc1ccncc1)OC(C)=O | 36.7 |
| COc1cc(Cc2ccccc2)no1 | 40.1 |
| C=C[C@@H](OC/C=C\C#N)c1ccco1 | 60.3 |

**C11H10N2O4 (±0.7 kcal/mol)**

| isomer | relative enthalpy (kcal/mol) |
| --- | --- |
| O=[N+]([O-])c1ccc(/C=C/[C@@H]2C[C@H]2[N+](=O)[O-])cc1 | 0.0 |
| O=[N+]([O-])/C=C/[C@@H]1C[C@H]1c1ccc([N+](=O)[O-])cc1 | 2.9 |